# Calculated bond dissociation enthalpies (isolated molecules, 298.15 K, from a machine-learned potential, ±0.6 kcal/mol)

## CN(C)c1cccc([Si](C)(C)CC(=O)OC2COCCCN2)c1

bond	radicals formed	bond dissociation enthalpy (kcal/mol)
C-N	[CH3] (methyl radical) + C[N]c1cccc([Si](C)(C)CC(=O)OC2COCCCN2)c1	71.0
C-N	C[N]C + C[Si](C)(CC(=O)OC1COCCCN1)c1c[c]ccc1	95.3
C-Si	CN(C)c1c[c]ccc1 + C[Si](C)CC(=O)OC1COCCCN1	104.6
C-Si	CN(C)c1cccc([Si](C)CC(=O)OC2COCCCN2)c1 + [CH3] (methyl radical)	93.4
C-Si	CN(C)c1cccc([Si](C)C)c1 + [CH2]C(=O)OC1COCCCN1	90.8
C-C	[CH2][Si](C)(C)c1cccc(N(C)C)c1 + O=[C]OC1COCCCN1	95.4
C-O	CN(C)c1cccc([Si](C)(C)C[C]=O)c1 + [O]C1COCCCN1	101.0
C-O	CN(C)c1cccc([Si](C)(C)CC([O])=O)c1 + [CH]1COCCCN1	84.1
C-H	[CH2]N(C)c1cccc([Si](C)(C)CC(=O)OC2COCCCN2)c1 + [H] (hydrogen atom)	90.7
C-H	CN(C)c1[c]ccc([Si](C)(C)CC(=O)OC2COCCCN2)c1 + [H] (hydrogen atom)	110.8
C-H	CN(C)c1c[c]cc([Si](C)(C)CC(=O)OC2COCCCN2)c1 + [H] (hydrogen atom)	111.6
C-H	CN(C)c1cc[c]c([Si](C)(C)CC(=O)OC2COCCCN2)c1 + [H] (hydrogen atom)	112.0
C-H	[CH2][Si](C)(CC(=O)OC1COCCCN1)c1cccc(N(C)C)c1 + [H] (hydrogen atom)	101.6
C-H	CN(C)c1cccc([Si](C)(C)[CH]C(=O)OC2COCCCN2)c1 + [H] (hydrogen atom)	99.2
C-H	CN(C)c1cccc([Si](C)(C)CC(=O)O[C]2COCCCN2)c1 + [H] (hydrogen atom)	93.5
C-H	CN(C)c1cccc([Si](C)(C)CC(=O)OC2[CH]OCCCN2)c1 + [H] (hydrogen atom)	96.4
C-H	CN(C)c1cccc([Si](C)(C)CC(=O)OC2CO[CH]CCN2)c1 + [H] (hydrogen atom)	96.1
C-H	CN(C)c1cccc([Si](C)(C)CC(=O)OC2COC[CH]CN2)c1 + [H] (hydrogen atom)	99.6
C-H	CN(C)c1cccc([Si](C)(C)CC(=O)OC2COCC[CH]N2)c1 + [H] (hydrogen atom)	90.1
N-H	CN(C)c1cccc([Si](C)(C)CC(=O)OC2COCCC[N]2)c1 + [H] (hydrogen atom)	97.6
C-H	CN(C)c1[c]c([Si](C)(C)CC(=O)OC2COCCCN2)ccc1 + [H] (hydrogen atom)	109.8

## N#CCC(=O)C[N+](=O)[O-]

bond	radicals formed	bond dissociation enthalpy (kcal/mol)
C-C	[C]#N + [CH2]C(=O)C[N+](=O)[O-]	109.8
C-C	[CH2]C#N + O=[C]C[N+](=O)[O-]	74.5
C-C	N#CC[C]=O + [CH2][N+](=O)[O-]	80.5
C-H	N#C[CH]C(=O)C[N+](=O)[O-] + [H] (hydrogen atom)	89.8
C-H	N#CCC(=O)[CH][N+](=O)[O-] + [H] (hydrogen atom)	96.0
C-N	[CH2]C(=O)CC#N + O=[N+][O-]	48.6